# Geometry and vibrations (calculated, gas phase, Å, at the energy minimum)

## C=C(C)c1cc(-c2cccs2)no1, C10H9NOS

Harmonic vibrations (cm^-1): 26, 54, 88, 95, 177, 189, 194, 276, 330, 378, 413, 473, 504, 510, 580, 616, 639, 665, 698, 715, 764, 764, 812, 844, 868, 916, 930, 935, 940, 967, 1012, 1024, 1046, 1074, 1080, 1102, 1148, 1247, 1259, 1362, 1377, 1415, 1431, 1449, 1482, 1490, 1502, 1511, 1586, 1625, 1697, 3038, 3101, 3138, 3160, 3213, 3228, 3254, 3257, 3280
Zero-point energy: 104.3 kcal/mol
Entropy at 298.15 K (vibrations below 60 cm^-1 counted as 60): 450.2 J/(mol K)
Rotational constants (GHz): 2.300, 0.343, 0.299

22
C=C(C)c1cc(-c2cccs2)no1 C10H9NOS
C 2.73 0.78 0.23
H -0.12 1.25 -0.54
H 1.94 2.78 0.22
C 3.88 0.26 0.68
C -4.22 -2.01 -0.03
C -0.53 -0.83 0.23
H 2.27 2.12 -1.38
C 1.49 0.02 0.29
C -4.17 -0.74 -0.53
C -2.87 -0.19 -0.49
H -5.04 -0.22 -0.91
C 0.22 0.33 -0.09
H 3.61 2.64 -0.35
O 1.52 -1.22 0.80
C 2.64 2.16 -0.35
S -2.68 -2.55 0.49
C -1.95 -1.06 0.04
N 0.24 -1.76 0.76
H 4.80 0.83 0.63
H -5.07 -2.66 0.05
H -2.61 0.80 -0.84
H 3.92 -0.74 1.10

## C=Cc1ccc2cccc(C(=O)O)c2c1, C13H10O2

Harmonic vibrations (cm^-1): 18, 49, 82, 148, 150, 190, 250, 280, 331, 355, 402, 424, 470, 478, 516, 557, 579, 583, 622, 641, 710, 716, 727, 766, 778, 818, 855, 866, 900, 923, 938, 952, 981, 998, 1019, 1020, 1043, 1099, 1144, 1171, 1194, 1219, 1239, 1263, 1293, 1330, 1360, 1378, 1404, 1414, 1452, 1485, 1496, 1552, 1619, 1638, 1666, 1682, 1785, 3155, 3163, 3177, 3179, 3203, 3204, 3231, 3244, 3247, 3780
Zero-point energy: 122.4 kcal/mol
Entropy at 298.15 K (vibrations below 60 cm^-1 counted as 60): 457.6 J/(mol K)
Rotational constants (GHz): 0.980, 0.463, 0.315

25
C=Cc1ccc2cccc(C(=O)O)c2c1 C13H10O2
O -2.14 -1.84 3.05
H -0.41 -4.33 -0.48
H 1.81 1.73 -2.30
C 1.34 4.07 -0.96
H 0.86 -2.86 -2.02
O -1.88 0.32 2.55
C -1.68 -0.84 2.26
H 1.33 5.11 -0.67
H 0.14 3.49 0.65
C 0.68 3.16 -0.23
C -0.95 -1.35 1.07
H -0.60 1.38 1.22
C 0.35 -2.45 -1.15
C -0.35 -3.26 -0.30
C 0.61 1.72 -0.49
H -1.55 -3.35 1.48
C 1.16 -0.23 -1.81
H -2.61 -1.39 3.77
C 0.43 -1.06 -0.93
H 1.65 -0.68 -2.66
C -0.11 0.92 0.38
C -1.00 -2.71 0.81
H 1.90 3.80 -1.85
C 1.25 1.12 -1.61
C -0.23 -0.48 0.20